Bond strengths, calculated (isolated molecules, 298.15 K, ±0.02 eV)

**CC(=O)OCOC(=O)CC1CC1**

| bond | radicals formed | bond dissociation enthalpy (eV) |
| --- | --- | --- |
| C-O | CC([O])=O + [CH2]OC(=O)CC1CC1 | 3.887 |
| C-O | [CH2]OC(C)=O + [O]C(=O)CC1CC1 | 3.895 |
| C-H | CC(=O)OCOC(=O)[CH]C1CC1 + [H] | 3.900 |
| C-C | CC(=O)OCO[C]=O + [CH2]C1CC1 | 3.940 |
| C-C | [CH3] + O=[C]OCOC(=O)CC1CC1 | 4.103 |
| C-C | [CH2]C(=O)OCOC(C)=O + [CH]1CC1 | 4.108 |
| C-O | C[C]=O + [O]COC(=O)CC1CC1 | 4.181 |
| C-O | CC(=O)OC[O] + O=[C]CC1CC1 | 4.182 |
| C-H | [CH2]C(=O)OCOC(=O)CC1CC1 + [H] | 4.272 |
| C-H | CC(=O)O[CH]OC(=O)CC1CC1 + [H] | 4.366 |
| C-H | CC(=O)OCOC(=O)C[C]1CC1 + [H] | 4.603 |
| C-H | CC(=O)OCOC(=O)CC1[CH]C1 + [H] | 4.724 |

**CC(=O)OCOC(=O)CC1CCC1**

| bond | radicals formed | bond dissociation enthalpy (eV) |
| --- | --- | --- |
| C-C | [CH2]C(=O)OCOC(C)=O + [CH]1CCC1 | 3.751 |
| C-O | CC([O])=O + [CH2]OC(=O)CC1CCC1 | 3.855 |
| C-O | [CH2]OC(C)=O + [O]C(=O)CC1CCC1 | 3.869 |
| C-C | CC(=O)OCO[C]=O + [CH2]C1CCC1 | 4.017 |
| C-H | CC(=O)OCOC(=O)[CH]C1CCC1 + [H] | 4.039 |
| C-C | [CH3] + O=[C]OCOC(=O)CC1CCC1 | 4.112 |
| C-O | C[C]=O + [O]COC(=O)CC1CCC1 | 4.150 |
| C-O | CC(=O)OC[O] + O=[C]CC1CCC1 | 4.154 |
| C-H | [CH2]C(=O)OCOC(=O)CC1CCC1 + [H] | 4.240 |
| C-H | CC(=O)OCOC(=O)C[C]1CCC1 + [H] | 4.279 |
| C-H | CC(=O)O[CH]OC(=O)CC1CCC1 + [H] | 4.336 |
| C-H | CC(=O)OCOC(=O)CC1C[CH]C1 + [H] | 4.340 |
| C-H | CC(=O)OCOC(=O)CC1[CH]CC1 + [H] | 4.363 |

**CC(=O)OCOC(=O)CCN**

| bond | radicals formed | bond dissociation enthalpy (eV) |
| --- | --- | --- |
| C-C | [CH2]C(=O)OCOC(C)=O + [CH2]N | 3.452 |
| C-N | [CH2]CC(=O)OCOC(C)=O + [NH2] | 3.745 |
| C-O | CC([O])=O + [CH2]OC(=O)CCN | 3.860 |
| C-O | [CH2]OC(C)=O + NCCC([O])=O | 3.904 |
| C-H | CC(=O)OCOC(=O)C[CH]N + [H] | 4.050 |
| C-C | [CH3] + NCCC(=O)OCO[C]=O | 4.105 |
| C-H | CC(=O)OCOC(=O)[CH]CN + [H] | 4.107 |
| C-C | CC(=O)OCO[C]=O + [CH2]CN | 4.120 |
| C-O | C[C]=O + NCCC(=O)OC[O] | 4.154 |
| C-O | CC(=O)OC[O] + NCC[C]=O | 4.183 |
| C-H | [CH2]C(=O)OCOC(=O)CCN + [H] | 4.246 |
| C-H | CC(=O)O[CH]OC(=O)CCN + [H] | 4.340 |
| N-H | CC(=O)OCOC(=O)CC[NH] + [H] | 4.342 |